Calculated bond dissociation enthalpies (isolated molecules, 298.15 K, machine-learned potential, ±1.8 kJ/mol):

OCC(F)Br:

bond: radicals formed; bond dissociation enthalpy (kJ/mol)
C-O: hydroxyl radical ([OH]) + [CH2]C(F)Br; 391.7
C-C: [CH2]O + F[CH]Br; 376.5
C-F: OC[CH]Br + fluorine atom ([F]); 470.1
C-Br: OC[CH]F + bromine atom ([Br]); 298.3
O-H: [O]CC(F)Br + hydrogen atom ([H]); 449.5
C-H: O[CH]C(F)Br + hydrogen atom ([H]); 390.3
C-H: OC[C](F)Br + hydrogen atom ([H]); 418.9

OCCC(F)CCl:

C-O: hydroxyl radical ([OH]) + [CH2]CC(F)CCl; 395.3
C-C: [CH2]O + [CH2]C(F)CCl; 369.9
C-C: [CH2]CO + F[CH]CCl; 381.3
C-F: OCC[CH]CCl + fluorine atom ([F]); 466.5
C-C: OCC[CH]F + [CH2]Cl; 374.9
C-Cl: [CH2]C(F)CCO + chlorine atom ([Cl]); 353.5
O-H: [O]CCC(F)CCl + hydrogen atom ([H]); 440.2
C-H: O[CH]CC(F)CCl + hydrogen atom ([H]); 393.7
C-H: OC[CH]C(F)CCl + hydrogen atom ([H]); 422.2
C-H: OCC[C](F)CCl + hydrogen atom ([H]); 406.8
C-H: OCCC(F)[CH]Cl + hydrogen atom ([H]); 410.3